**Calculated electron affinities of radicals (isolated molecules, 298.15 K, machine-learned potential, ±0.6 kcal/mol)**

| radical | anion | electron affinity (kcal/mol) |
| --- | --- | --- |
| [CH2]S(=O)(=O)c1cnc(C=O)cn1 | [CH2-]S(=O)(=O)c1cnc(C=O)cn1 | 65.2 |
| [CH2]C(=O)NNC(=O)NOC(F)(F)F | [CH2-]C(=O)NNC(=O)NOC(F)(F)F | 59.2 |
| CC(=O)[N]NC(=O)NOC(F)(F)F | CC(=O)[N-]NC(=O)NOC(F)(F)F | 69.9 |
| CC(=O)N[N]C(=O)NOC(F)(F)F | CC(=O)N[N-]C(=O)NOC(F)(F)F | 67.8 |
| CC(=O)NNC(=O)[N]OC(F)(F)F | CC(=O)NNC(=O)[N-]OC(F)(F)F | 78.1 |